Conformers, computed (isolated molecules, atoms numbered as in the SMILES, hydrogens last, from a machine-learned potential, ±0.1 kcal/mol)

O[C@@H](c1ccc(C(F)F)[nH]1)[C@H]1CCCCSC1:

conformer: shape | relative energy (kcal/mol)
1: H18-O1-C2-C3 -150°; O1-C2-C3-C4 -171°; C5-C6-C7-F8 125°; O1-C2-C11-C12 -60° | 0.00
2: H18-O1-C2-C3 61°; O1-C2-C3-C4 -138°; C5-C6-C7-F8 119°; O1-C2-C11-C12 56° | 0.82
3: H18-O1-C2-C3 -161°; O1-C2-C3-C4 -168°; C5-C6-C7-F8 124°; O1-C2-C11-C12 -58° | 1.81
4: H18-O1-C2-C3 48°; O1-C2-C3-C4 42°; C5-C6-C7-F8 123°; O1-C2-C11-C12 60° | 2.04
5: H18-O1-C2-C3 43°; O1-C2-C3-C4 27°; C5-C6-C7-F8 125°; O1-C2-C11-C12 162° | 2.22

C[C@@H]1CC[C@H](Cl)C1:

conformer: shape; relative energy (kcal/mol)
1: differs in other angles; 0.00
2: differs in other angles; 0.39

CCn1ccnc1NC(=O)[C@@H](OC(=O)c1cccnn1)P(C)C:

conformer: shape | relative energy (kcal/mol)
1: C1-C2-N3-C4 40°; N6-C7-N8-C9 119°; C7-N8-C9-O10 14°; N8-C9-C11-O12 79°; C9-C11-O12-C13 -91°; hydrogen bond N8-H···O14 2.04 Å | 0.00
2: C1-C2-N3-C4 -100°; N6-C7-N8-C9 -120°; C7-N8-C9-O10 -9°; N8-C9-C11-O12 174°; C9-C11-O12-C13 -71° | 0.04
3: C1-C2-N3-C4 -44°; N6-C7-N8-C9 -116°; C7-N8-C9-O10 -14°; N8-C9-C11-O12 151°; C9-C11-O12-C13 -62° | 0.15
4: C1-C2-N3-C4 -68°; N6-C7-N8-C9 122°; C7-N8-C9-O10 10°; N8-C9-C11-O12 161°; C9-C11-O12-C13 -67° | 1.72
5: C1-C2-N3-C4 104°; N6-C7-N8-C9 128°; C7-N8-C9-O10 9°; N8-C9-C11-O12 164°; C9-C11-O12-C13 -70° | 3.86

CSCOC(=O)c1cccc(OC(C)=O)c1:

1: C1-S2-C3-O4 -69°; S2-C3-O4-C5 178°; C3-O4-C5-O6 2°; O4-C5-C7-C8 179°; C10-C11-O12-C13 -126° | 0.00
2: C1-S2-C3-O4 -70°; S2-C3-O4-C5 179°; C3-O4-C5-O6 1°; O4-C5-C7-C8 -2°; C10-C11-O12-C13 60° | 0.20
3: C1-S2-C3-O4 70°; S2-C3-O4-C5 178°; C3-O4-C5-O6 0°; O4-C5-C7-C8 -178°; C10-C11-O12-C13 62° | 0.24
4: C1-S2-C3-O4 -71°; S2-C3-O4-C5 177°; C3-O4-C5-O6 0°; O4-C5-C7-C8 178°; C10-C11-O12-C13 63° | 0.28
5: C1-S2-C3-O4 -70°; S2-C3-O4-C5 179°; C3-O4-C5-O6 0°; O4-C5-C7-C8 177°; C10-C11-O12-C13 58° | 0.29